Calculated geometry and vibrations (isolated molecules, Å, at the energy minimum):

CN(C)[C@@H]1C=C[C@H](C#N)C=C1, C9H12N2:

23
C9H12N2
H 0.63 3.44 1.00
H -1.75 0.79 0.35
N 0.10 1.70 0.00
H 1.91 2.73 0.02
H 1.84 -0.23 1.14
C -1.02 1.40 0.88
C 1.09 2.51 0.69
H 1.50 2.03 1.59
C -0.28 -0.06 -1.61
C 0.67 -1.80 0.42
C 1.12 -0.54 0.39
N -2.42 -3.30 0.64
H 1.01 -2.49 1.18
H -1.51 2.34 1.15
H -1.43 -1.65 -2.36
H -0.73 0.88 1.80
H -0.62 0.63 -2.36
H 1.57 0.85 -1.15
C 0.69 0.49 -0.60
C -0.73 -1.32 -1.61
H 0.15 -3.19 -1.10
C -0.31 -2.34 -0.58
C -1.49 -2.88 0.10

Frequencies (harmonic, cm-1): 24, 77, 142, 152, 207, 249, 253, 271, 348, 365, 383, 438, 465, 562, 570, 583, 608, 720, 748, 876, 897, 914, 951, 1000, 1003, 1023, 1029, 1066, 1074, 1119, 1122, 1184, 1190, 1210, 1223, 1300, 1304, 1333, 1359, 1372, 1407, 1442, 1445, 1470, 1490, 1504, 1509, 1524, 1691, 1735, 2288, 2957, 2969, 3011, 3016, 3073, 3082, 3120, 3129, 3165, 3172, 3185, 3192
Zero-point energy: 510 kJ/mol
Entropy at 298.15 K (vibrations below 60 cm^-1 counted as 60): 422.1 J/(mol K)
Rotational constants (GHz): 2.188, 0.705, 0.683

CN(C)[C@@H]1C=C[C@@H](C#N)C=C1, C9H12N2:

23
C9H12N2
H -1.33 1.17 -2.66
H 0.69 2.01 2.08
C -0.79 0.48 1.94
C 1.12 -0.41 0.04
H -1.17 1.54 -0.94
C -0.76 0.95 -1.76
H 2.60 0.62 1.12
H -2.25 -0.54 0.84
N 1.54 0.23 4.48
C 1.14 0.53 3.44
C 1.55 0.36 1.04
C 0.64 0.91 2.10
H -0.36 -1.91 -0.10
C -0.31 -1.27 -2.53
H -0.43 -2.32 -2.31
H 0.28 1.27 -1.93
H -0.86 -1.05 -3.45
H -1.49 0.83 2.69
H 1.83 -0.76 -0.69
H 0.75 -1.07 -2.72
C -1.20 -0.28 0.93
N -0.87 -0.47 -1.46
C -0.31 -0.82 -0.15

Frequencies (harmonic, cm-1): 30, 88, 117, 129, 224, 249, 255, 277, 347, 365, 386, 456, 487, 507, 550, 577, 666, 702, 758, 874, 890, 918, 950, 992, 1005, 1026, 1032, 1066, 1075, 1122, 1122, 1183, 1190, 1211, 1223, 1300, 1306, 1331, 1359, 1372, 1407, 1441, 1445, 1470, 1490, 1504, 1509, 1524, 1690, 1734, 2289, 2956, 2964, 3010, 3012, 3074, 3080, 3121, 3127, 3164, 3172, 3185, 3192
Zero-point energy: 510 kJ/mol
Entropy at 298.15 K (vibrations below 60 cm^-1 counted as 60): 422.9 J/(mol K)
Rotational constants (GHz): 2.963, 0.616, 0.585